# Geometry and vibrations, computed (gas phase, Å, at the energy minimum)

## O=C(O)[C@H]1C[C@H](OC(F)(F)F)CCN1, C7H10F3NO3

24
C7H10F3NO3
O 1.53 2.44 2.32
C 0.74 1.54 2.16
O -0.09 1.12 3.13
C 0.61 0.73 0.89
C -0.83 0.38 0.54
C -0.86 -0.41 -0.76
O -0.23 -1.70 -0.53
C -1.05 -2.74 -0.45
F -1.73 -2.95 -1.59
F -1.98 -2.60 0.51
F -0.34 -3.82 -0.19
C -0.08 0.28 -1.87
C 1.32 0.65 -1.40
N 1.20 1.47 -0.20
H 0.10 1.66 3.90
H 1.14 -0.21 1.10
H -1.40 1.30 0.40
H -1.30 -0.20 1.33
H -1.89 -0.58 -1.08
H -0.61 1.19 -2.14
H -0.04 -0.38 -2.74
H 1.83 1.22 -2.17
H 1.90 -0.27 -1.22
H 2.09 1.86 0.08

Frequencies (harmonic, cm-1): 26, 43, 52, 103, 119, 176, 196, 258, 287, 336, 384, 433, 452, 474, 490, 527, 568, 582, 631, 637, 666, 718, 727, 798, 829, 870, 879, 940, 958, 976, 1025, 1068, 1099, 1119, 1123, 1168, 1182, 1186, 1208, 1248, 1276, 1287, 1308, 1330, 1348, 1362, 1379, 1398, 1402, 1419, 1434, 1469, 1484, 1494, 1515, 1819, 2929, 2975, 3057, 3064, 3097, 3102, 3114, 3137, 3550, 3770
Zero-point energy: 115.9 kcal/mol
Entropy at 298.15 K (vibrations below 60 cm^-1 counted as 60): 468.6 J/(mol K)
Rotational constants (GHz): 1.198, 0.402, 0.338

## O=C(O)[C@H]1C[C@H](OC(F)(F)F)CCO1, C7H9F3O4

23
C7H9F3O4
O -3.28 -0.83 -1.02
C -2.80 -0.61 0.06
O -3.50 -0.64 1.20
C -1.34 -0.31 0.30
C -0.60 -0.08 -1.01
C 0.84 0.31 -0.74
O 1.48 -0.87 -0.18
C 2.71 -1.13 -0.63
F 3.56 -0.11 -0.43
F 3.18 -2.19 0.00
F 2.73 -1.38 -1.94
C 0.91 1.44 0.27
C 0.08 1.11 1.50
O -1.26 0.83 1.14
H -4.41 -0.85 0.96
H -0.91 -1.17 0.82
H -1.09 0.73 -1.55
H -0.65 -0.97 -1.63
H 1.34 0.57 -1.67
H 1.95 1.62 0.55
H 0.52 2.34 -0.20
H 0.04 1.95 2.18
H 0.51 0.25 2.02

Frequencies (harmonic, cm-1): 20, 28, 56, 81, 132, 173, 193, 254, 286, 342, 381, 412, 453, 478, 496, 524, 573, 586, 628, 640, 667, 726, 735, 826, 866, 878, 926, 952, 982, 1026, 1051, 1091, 1107, 1129, 1158, 1183, 1187, 1224, 1254, 1277, 1292, 1310, 1327, 1356, 1365, 1388, 1396, 1408, 1431, 1449, 1470, 1482, 1512, 1816, 2990, 3020, 3058, 3073, 3100, 3117, 3128, 3132, 3771
Zero-point energy: 107.8 kcal/mol
Entropy at 298.15 K (vibrations below 60 cm^-1 counted as 60): 469.4 J/(mol K)
Rotational constants (GHz): 1.371, 0.361, 0.328

## O=C(O)[C@H]1C[C@H](OC(F)(F)F)c2c1ccnc2Br, C10H7BrF3NO3

25
C10H7BrF3NO3
O 2.42 2.41 0.49
C 2.23 1.31 0.94
O 3.19 0.59 1.54
C 0.92 0.55 0.90
C -0.27 1.43 0.48
C -1.21 0.50 -0.29
O -2.13 -0.18 0.61
C -3.33 0.39 0.75
F -4.03 0.40 -0.39
F -4.01 -0.29 1.65
F -3.25 1.66 1.16
C -0.28 -0.56 -0.82
C 0.92 -0.55 -0.13
C 1.90 -1.49 -0.45
C 1.60 -2.39 -1.47
N 0.44 -2.40 -2.14
C -0.47 -1.51 -1.81
Br -2.09 -1.54 -2.77
H 3.99 1.12 1.51
H 0.77 0.11 1.89
H 0.10 2.20 -0.20
H -0.77 1.91 1.31
H -1.79 1.00 -1.06
H 2.85 -1.52 0.06
H 2.32 -3.14 -1.76

Frequencies (harmonic, cm-1): 32, 39, 43, 49, 69, 107, 131, 153, 173, 197, 244, 284, 332, 340, 417, 441, 449, 484, 526, 540, 566, 588, 619, 628, 636, 647, 678, 726, 762, 799, 841, 853, 876, 906, 954, 975, 994, 1012, 1063, 1077, 1086, 1158, 1171, 1189, 1209, 1215, 1258, 1262, 1266, 1285, 1301, 1307, 1316, 1353, 1398, 1408, 1448, 1482, 1494, 1605, 1633, 1824, 3063, 3084, 3117, 3155, 3188, 3221, 3762
Zero-point energy: 105.1 kcal/mol
Entropy at 298.15 K (vibrations below 60 cm^-1 counted as 60): 537.0 J/(mol K)
Rotational constants (GHz): 0.383, 0.275, 0.178

## O=C(O)[C@H]1C[C@@H](OC(F)(F)F)c2c1ccnc2Br, C10H7BrF3NO3

25
C10H7BrF3NO3
O -2.43 0.63 1.54
C -2.33 0.19 0.44
O -3.15 -0.77 -0.06
C -1.31 0.62 -0.61
C -0.30 1.64 -0.06
C 0.97 0.85 0.27
O 0.98 0.38 1.64
C 1.58 1.19 2.52
F 1.45 0.67 3.72
F 1.06 2.43 2.54
F 2.89 1.35 2.27
C 0.85 -0.37 -0.59
C -0.45 -0.53 -1.06
C -0.76 -1.63 -1.84
C 0.26 -2.52 -2.12
N 1.52 -2.39 -1.67
C 1.79 -1.34 -0.92
Br 3.56 -1.16 -0.30
H -3.76 -0.99 0.65
H -1.89 1.02 -1.44
H -0.68 2.18 0.80
H -0.06 2.36 -0.85
H 1.89 1.41 0.08
H -1.76 -1.80 -2.22
H 0.08 -3.40 -2.73

Frequencies (harmonic, cm-1): 25, 35, 42, 44, 69, 110, 126, 145, 186, 212, 264, 312, 332, 340, 399, 437, 448, 480, 526, 539, 561, 607, 616, 623, 633, 638, 688, 722, 773, 794, 814, 850, 879, 917, 941, 956, 991, 1022, 1064, 1080, 1086, 1162, 1174, 1188, 1197, 1214, 1244, 1264, 1266, 1283, 1309, 1312, 1328, 1358, 1386, 1404, 1444, 1477, 1488, 1609, 1634, 1826, 3068, 3083, 3109, 3164, 3189, 3219, 3767
Zero-point energy: 105.1 kcal/mol
Entropy at 298.15 K (vibrations below 60 cm^-1 counted as 60): 534.7 J/(mol K)
Rotational constants (GHz): 0.379, 0.323, 0.192